## Computed conformers of CO[C@@H]1C[C@H]1N(C)C (isolated molecules, atoms numbered as in the SMILES, hydrogens last, ±0.1 kcal/mol)

conformer: shape, ΔE (kcal/mol)
- 1: C1-O2-C3-C4 152°; C4-C5-N6-C7 -82°, 0.00
- 2: C1-O2-C3-C4 -80°; C4-C5-N6-C7 -83°, 0.19
- 3: C1-O2-C3-C4 153°; C4-C5-N6-C7 -71°, 4.26
- 4: C1-O2-C3-C4 152°; C4-C5-N6-C7 23°, 4.42